**Conformers (calculated, gas phase, atoms numbered as in the SMILES, hydrogens last, ±0.4 kJ/mol)**

C=CO[C@H](/C=C\C#CC)c1ccc(N)cc1

conformer	shape	energy above the lowest (kJ/mol)
1	C1-C2-O3-C4 0°; C2-O3-C4-C5 -77°; O3-C4-C5-C6 134°; O3-C4-C10-C11 -169°; C12-C13-N14-H28 27°	0.00
2	C1-C2-O3-C4 0°; C2-O3-C4-C5 -76°; O3-C4-C5-C6 136°; O3-C4-C10-C11 -151°; C12-C13-N14-H28 -156°	0.24
3	C1-C2-O3-C4 -4°; C2-O3-C4-C5 -164°; O3-C4-C5-C6 136°; O3-C4-C10-C11 28°; C12-C13-N14-H28 -27°	0.66
4	C1-C2-O3-C4 -177°; C2-O3-C4-C5 -170°; O3-C4-C5-C6 137°; O3-C4-C10-C11 -153°; C12-C13-N14-H28 -157°	5.75
5	C1-C2-O3-C4 175°; C2-O3-C4-C5 -70°; O3-C4-C5-C6 123°; O3-C4-C10-C11 -165°; C12-C13-N14-H28 -157°	6.13

C=CO[C@H](/C=C/C#CC)c1ccc(OC)cc1

conformer	shape	energy above the lowest (kJ/mol)
1	C1-C2-O3-C4 -3°; C2-O3-C4-C5 -165°; O3-C4-C5-C6 0°; O3-C4-C10-C11 -143°; C12-C13-O14-C15 -180°	0.00
2	C1-C2-O3-C4 8°; C2-O3-C4-C5 -82°; O3-C4-C5-C6 -7°; O3-C4-C10-C11 68°; C12-C13-O14-C15 -180°	2.14
3	C1-C2-O3-C4 8°; C2-O3-C4-C5 -82°; O3-C4-C5-C6 -6°; O3-C4-C10-C11 -102°; C12-C13-O14-C15 179°	2.30
4	C1-C2-O3-C4 0°; C2-O3-C4-C5 -76°; O3-C4-C5-C6 131°; O3-C4-C10-C11 -146°; C12-C13-O14-C15 180°	3.55
5	C1-C2-O3-C4 1°; C2-O3-C4-C5 -79°; O3-C4-C5-C6 -132°; O3-C4-C10-C11 -139°; C12-C13-O14-C15 178°	4.32

C=CO[C@H](/C=C/C#N)C(=C)C

conformer	shape	energy above the lowest (kJ/mol)
1	C1-C2-O3-C4 -1°; C2-O3-C4-C5 -167°; O3-C4-C5-C6 -4°; O3-C4-C9-C10 -144°	0.00
2	C1-C2-O3-C4 7°; C2-O3-C4-C5 -82°; O3-C4-C5-C6 -7°; O3-C4-C9-C10 -130°	3.37
3	C1-C2-O3-C4 -167°; C2-O3-C4-C5 -171°; O3-C4-C5-C6 -3°; O3-C4-C9-C10 -130°	3.79
4	C1-C2-O3-C4 -6°; C2-O3-C4-C5 -160°; O3-C4-C5-C6 0°; O3-C4-C9-C10 20°	5.98
5	C1-C2-O3-C4 8°; C2-O3-C4-C5 -82°; O3-C4-C5-C6 -9°; O3-C4-C9-C10 3°	8.46

C=CO[C@H](/C=C\C#N)C(=C)C

conformer	shape	energy above the lowest (kJ/mol)
1	C1-C2-O3-C4 -1°; C2-O3-C4-C5 -166°; O3-C4-C5-C6 146°; O3-C4-C9-C10 -143°	0.00
2	C1-C2-O3-C4 0°; C2-O3-C4-C5 -74°; O3-C4-C5-C6 149°; O3-C4-C9-C10 -130°	0.66
3	C1-C2-O3-C4 -167°; C2-O3-C4-C5 -171°; O3-C4-C5-C6 149°; O3-C4-C9-C10 -131°	4.00
4	C1-C2-O3-C4 1°; C2-O3-C4-C5 -76°; O3-C4-C5-C6 -18°; O3-C4-C9-C10 -130°	6.57